Conformers, computed (isolated molecules, atoms numbered as in the SMILES, hydrogens last, from a machine-learned potential, ±0.1 kcal/mol)

**C/C(=C/c1cccs1)c1ccc(C(F)(F)F)cc1**

| conformer | shape | ΔE (kcal/mol) |
| --- | --- | --- |
| 1 | C2-C3-C4-C5 180°; C1-C2-C9-C10 -90°; C11-C12-C13-F14 136° | 0.00 |
| 2 | C2-C3-C4-C5 -173°; C1-C2-C9-C10 73°; C11-C12-C13-F14 -34° | 0.14 |
| 3 | C2-C3-C4-C5 -31°; C1-C2-C9-C10 121°; C11-C12-C13-F14 -154° | 0.82 |
| 4 | C2-C3-C4-C5 32°; C1-C2-C9-C10 58°; C11-C12-C13-F14 123° | 0.83 |
| 5 | C2-C3-C4-C5 -5°; C1-C2-C9-C10 95°; C11-C12-C13-F14 -58° | 1.07 |

**C/C(=C/c1ccncc1)C(F)F**

| conformer | shape | ΔE (kcal/mol) |
| --- | --- | --- |
| 1 | C2-C3-C4-C5 -138°; C1-C2-C10-F11 -40° | 0.00 |
| 2 | C2-C3-C4-C5 90°; C1-C2-C10-F11 -58° | 1.42 |

**C/C(=C\c1ccncc1)C(N)=O**

| conformer | shape | ΔE (kcal/mol) |
| --- | --- | --- |
| 1 | C2-C3-C4-C5 145°; C1-C2-C10-N11 155°; C2-C10-N11-H21 -173° | 0.00 |
| 2 | C2-C3-C4-C5 -140°; C1-C2-C10-N11 -7°; C2-C10-N11-H21 -174° | 0.15 |
| 3 | C2-C3-C4-C5 90°; C1-C2-C10-N11 1°; C2-C10-N11-H21 -180° | 1.43 |

**C/C(=C/c1ccncc1)[C@@H]1CO1**

| conformer | shape | ΔE (kcal/mol) |
| --- | --- | --- |
| 1 | C2-C3-C4-C5 139°; C1-C2-C10-C11 8° | 0.00 |
| 2 | C2-C3-C4-C5 -35°; C1-C2-C10-C11 124° | 0.41 |
| 3 | C2-C3-C4-C5 38°; C1-C2-C10-C11 -83° | 2.10 |

**C/C(=C/c1ccncc1)CN**

| conformer | shape | ΔE (kcal/mol) |
| --- | --- | --- |
| 1 | C2-C3-C4-C5 38°; C1-C2-C10-N11 84°; C2-C10-N11-H22 -55° | 0.00 |
| 2 | C2-C3-C4-C5 45°; C1-C2-C10-N11 -51°; C2-C10-N11-H22 62° | 0.71 |
| 3 | C2-C3-C4-C5 91°; C1-C2-C10-N11 -76°; C2-C10-N11-H22 59° | 1.83 |
| 4 | C2-C3-C4-C5 92°; C1-C2-C10-N11 179°; C2-C10-N11-H22 -58° | 3.13 |

**C/C(=C\c1ccncc1)CN**

| conformer | shape | ΔE (kcal/mol) |
| --- | --- | --- |
| 1 | C2-C3-C4-C5 41°; C1-C2-C10-N11 -174°; C2-C10-N11-H22 71° | 0.00 |
| 2 | C2-C3-C4-C5 39°; C1-C2-C10-N11 -59°; C2-C10-N11-H22 -69° | 0.04 |
| 3 | C2-C3-C4-C5 40°; C1-C2-C10-N11 68°; C2-C10-N11-H22 51° | 0.47 |
| 4 | C2-C3-C4-C5 -90°; C1-C2-C10-N11 180°; C2-C10-N11-H22 59° | 1.40 |
| 5 | C2-C3-C4-C5 -141°; C1-C2-C10-N11 -58°; C2-C10-N11-H22 71° | 1.45 |